**Calculated enthalpies of isomers of C7H13BO4S (isolated molecules, 298.15 K, ±0.6 kcal/mol)**

isomer: enthalpy above the lowest of these (kcal/mol)
CC[C@@H]1[C@@H](B(O)O)CS[C@H]1C(=O)O: 0.0
CS(=O)(=O)[C@@H]1CCC=C[C@H]1B(O)O: 26.4
CS(=O)(=O)[C@@H]1C=CCC[C@H]1B(O)O: 28.2
C=C[C@@H](OC/C=C/B(O)O)[S@](C)=O: 68.9
C=C[C@@H](OC/C=C\[S@@](C)=O)B(O)O: 74.8